# Enthalpies of isomers of C6H7F2NO3, computed (isolated molecules, 298.15 K, ±0.9 kJ/mol)

isomer: ΔH relative to the lowest isomer listed (kJ/mol)
- NC(=O)CC(=O)/C=C(\O)C(F)F: 0
- NC(=O)CC(=O)/C=C(/O)C(F)F: 33